# Geometry (computed, gas phase, Å, at the energy minimum)

## COC(=O)/C=C\C(N)=O, C5H7NO3

16
COC(=O)/C=C\C(N)=O C5H7NO3
O -0.4655 -0.6751 -0.9140
N 2.0475 -1.4414 -0.1059
O -1.8467 0.9463 -0.2412
C 0.1467 0.8147 0.8978
O 3.4293 -0.6223 1.4853
C 2.3635 -0.5928 0.8876
C -2.7587 0.4984 -1.2525
H 1.7905 1.0282 2.1225
C -0.7033 0.2561 -0.1758
H -3.6254 1.1419 -1.1645
H -0.3203 1.6418 1.4141
H 1.1610 -1.3813 -0.5846
H -2.3038 0.5936 -2.2345
H -3.0277 -0.5400 -1.0811
C 1.3734 0.4540 1.3058
H 2.7395 -2.1222 -0.3591

Rotational constants (GHz): 4.972, 0.814, 0.703

## CC[C@@H](O)/C=C/C=O, C6H10O2

18
CC[C@@H](O)/C=C/C=O C6H10O2
H -0.5913 1.5363 -2.5976
O -1.7840 0.6365 0.3472
H 0.0892 1.3796 -0.1438
C 1.3870 -0.0679 1.6109
C -0.4705 -0.2632 -1.4041
H 0.5543 -0.5054 -1.6903
H -0.1896 -1.3850 1.1819
C 0.2693 -0.4233 0.9686
C -0.4317 0.4202 -0.0482
H -1.0078 -1.2072 -1.2907
H 1.8747 0.8834 1.4361
H 1.4824 -1.9292 2.7410
O 3.0226 -0.7124 3.1974
H -1.7807 1.0908 1.1921
H -1.1447 0.0846 -3.4283
C 2.0089 -0.9699 2.5876
H -2.1562 0.8338 -2.1909
C -1.1319 0.5984 -2.4689

Rotational constants (GHz): 5.754, 0.763, 0.712

## CC[C@@H](O)/C=C\C=O, C6H10O2

18
CC[C@@H](O)/C=C\C=O C6H10O2
C -0.8099 0.4751 -0.9804
C -1.5105 2.4707 0.3301
C 0.1408 -0.0899 0.0494
H 1.0038 1.5233 0.6133
H -2.3452 3.1850 0.4084
H -0.3783 -0.1285 1.0146
C 1.4571 -2.1347 0.7300
C -1.5318 1.6000 -0.8523
H -0.9155 -0.0876 -1.9021
H 2.3390 -1.5285 0.9216
H 1.1356 -1.4153 -1.2791
H -2.2058 1.8994 -1.6448
O -0.6539 2.4554 1.1951
O 1.2983 0.7196 0.1680
H 0.9077 -2.2373 1.6664
H 1.7800 -3.1271 0.4202
H -0.3002 -2.0932 -0.5230
C 0.5889 -1.4863 -0.3355

Rotational constants (GHz): 4.245, 1.184, 1.024

## CC(=O)N[C@@H]1CCC[C@H]1Br, C7H12BrNO

22
CC(=O)N[C@@H]1CCC[C@H]1Br C7H12BrNO
C -1.8097 2.6857 0.8276
H -1.1421 3.3610 1.3599
C 1.4733 -0.1254 -0.1516
H -2.6946 2.5372 1.4396
C 1.8328 -1.5949 -0.0746
N -0.6673 1.0799 -0.5926
H 2.1483 -1.9500 -1.0580
C -1.1113 1.3592 0.6609
H -0.7462 -1.9894 -1.4659
Br 2.8114 0.9750 -1.0384
H -1.4761 -1.2932 -0.0203
C -0.5379 -1.4469 -0.5442
H 0.3342 -0.0514 -1.9602
H 1.3644 0.3013 0.8407
H 0.4507 -3.2819 0.1604
O -0.9473 0.5889 1.5938
C 0.1317 -0.0920 -0.8915
H -2.0914 3.1403 -0.1195
H -0.7283 1.8011 -1.2870
H 0.2882 -2.0061 1.3697
C 0.4843 -2.2059 0.3168
H 2.6328 -1.7927 0.6345

Rotational constants (GHz): 1.231, 0.664, 0.487

## NS(=O)(=O)Cc1ncccc1NC(=O)Nc1nc(Cl)n[nH]1, C9H10ClN7O3S

31
NS(=O)(=O)Cc1ncccc1NC(=O)Nc1nc(Cl)n[nH]1 C9H10ClN7O3S
C -3.8811 0.7909 -0.0609
H -4.2042 -0.9712 -1.2439
N 2.4744 -3.6788 -0.3373
O 0.8412 2.5703 -0.3178
N -1.0334 4.1460 -0.2429
C -1.7523 1.2000 0.6817
H -1.7902 -1.6094 -1.2024
N 0.1380 -0.1386 0.0064
N 3.5384 -4.5194 -0.4767
H -1.5424 3.5943 -0.9190
C -3.4816 -0.3683 -0.7145
C 0.7244 -1.3666 -0.1200
C -2.1442 -0.7266 -0.6953
H 0.7025 0.6960 -0.1031
N -3.0387 1.5612 0.6268
C -0.8813 2.0661 1.5443
C -1.2486 0.0839 -0.0004
O 0.6280 4.1837 1.5654
C 4.5282 -3.6630 -0.5916
N 4.2030 -2.3459 -0.5396
N 2.0918 -1.2986 -0.2675
Cl 6.1329 -4.1832 -0.7973
H 1.5263 -3.9965 -0.2273
H -1.6306 4.7294 0.3253
H -0.1209 1.4921 2.0755
C 2.8964 -2.4114 -0.3788
H -4.9140 1.1108 -0.0770
H -1.4993 2.6053 2.2575
H 2.5745 -0.4166 -0.3085
S 0.0372 3.2916 0.6299
O 0.1257 -2.4275 -0.0909

Rotational constants (GHz): 0.503, 0.111, 0.094

## CCCOC(=O)[C@@]1(CCO)CC[C@@]2(Cl)[C@H](N)C[C@@]12SC, C14H24ClNO3S

44
CCCOC(=O)[C@@]1(CCO)CC[C@@]2(Cl)[C@H](N)C[C@@]12SC C14H24ClNO3S
C -0.6637 -0.9114 0.0477
C 2.8113 0.2107 0.6758
H 5.0612 1.6804 1.2916
H 1.2950 -3.0459 0.5612
H 3.2306 -0.7900 0.7786
O 1.4967 0.0925 0.0952
H 1.2527 1.5267 -1.8277
C 5.0642 1.2125 0.3073
Cl -4.0605 0.2789 -1.4733
C -0.4213 -1.7505 -1.2183
C 3.6494 1.0719 -0.2369
H -3.4675 2.7872 -0.2185
S -1.1526 1.2318 -1.8898
H -1.2270 2.4229 0.6701
C -1.5107 1.3986 0.9017
H 5.5451 0.2391 0.4016
H -0.5960 -3.7600 -0.4102
H -1.5461 -1.1201 2.0079
C -1.6430 -1.5866 1.0283
H -3.4027 0.8168 1.9267
H 3.1843 2.0536 -0.3367
C -3.0388 1.2163 0.9790
C 0.1096 -3.1579 -0.9881
C 0.6567 -0.6934 0.7662
O 0.9379 -1.2033 1.8281
H -4.7473 2.2497 0.6217
H 5.6757 1.8247 -0.3519
H 0.2760 -1.2111 -1.8584
C 0.3816 2.1555 -1.6915
H 3.6698 0.6208 -1.2299
H 2.7192 0.6440 1.6715
H -3.2216 -2.0194 -0.3829
H -1.4309 -2.6437 1.1703
H 0.2255 -3.6431 -1.9559
H 0.3516 2.9230 -2.4623
N -3.7535 2.4305 0.6863
H -0.9707 1.0737 1.7907
H 0.4260 2.6378 -0.7172
C -1.4071 0.4170 -0.2981
H -3.8275 -1.4366 1.1646
O 1.3957 -3.1804 -0.3842
C -3.0216 -1.3323 0.4382
C -2.9454 0.0872 -0.1040
H -1.3604 -1.8181 -1.7746

Rotational constants (GHz): 0.442, 0.211, 0.181